Bonds broken and formed, calculated (gas phase, 298.15 K, bond dissociation enthalpies in kcal/mol, ±0.5 kcal/mol):

CCc1cccc(OCCc2ccccc2)c1 + methane (C) → CCc1cccc(C)c1 + (2-hydroxyethyl)benzene (OCCc1ccccc1); broken C-O in CCc1cccc(OCCc2ccccc2)c1 101.9, C-H in methane (C) 104.7; formed C-C in CCc1cccc(C)c1 102.9, O-H in (2-hydroxyethyl)benzene (OCCc1ccccc1) 105.9; ΔH 206.6 - 208.8 = -2.2 kcal/mol

CCC(Cl)OC + chloromethane (CCl) → CCC(C)(Cl)OC + hydrogen chloride (Cl); broken C-H in CCC(Cl)OC 95.9, C-Cl in chloromethane (CCl) 83.6; formed C-C in CCC(C)(Cl)OC 87.1, H-Cl in hydrogen chloride (Cl) 103.0; ΔH 179.5 - 190.1 = -10.6 kcal/mol

O=[N+]([O-])c1cnc(F)nc1 + methane (C) → fluoromethane (CF) + O=[N+]([O-])c1cncnc1; broken F-C in O=[N+]([O-])c1cnc(F)nc1 129.7, C-H in methane (C) 104.7; formed F-C in fluoromethane (CF) 110.3, C-H in O=[N+]([O-])c1cncnc1 110.2; ΔH 234.4 - 220.5 = 13.9 kcal/mol